# Computed bond lengths and angles (isolated molecules, atoms numbered as in the SMILES, hydrogens last)

## Cc1cccnc1S

bond	length (Å)
C1-C2	1.498
C2:C3	1.387
C3:C4	1.391
C4:C5	1.385
C5:N6	1.337
N6:C7	1.330
C7-S8	1.765
C7:C2	1.405

angle	value (degrees)
C1-C2-C3	122.4
C1-C2-C7	121.1
C3-C2-C7	116.5
C2-C3-C4	120.1
C3-C4-C5	118.2
C4-C5-N6	123.3
C5-N6-C7	117.5
N6-C7-S8	117.4
N6-C7-C2	124.4
S8-C7-C2	118.2

## Cc1cccnc1[N+](=O)[O-]

bond	length (Å)
C1-C2	1.499
C2:C3	1.393
C3:C4	1.388
C4:C5	1.388
C5:N6	1.334
N6:C7	1.315
C7-N8	1.479
N8=O9	1.225
N8-O10	1.216
C7:C2	1.393

angle	value (degrees)
C1-C2-C3	121.5
C1-C2-C7	124.2
C3-C2-C7	114.3
C2-C3-C4	120.4
C3-C4-C5	118.7
C4-C5-N6	122.5
C5-N6-C7	116.7
N6-C7-N8	113.7
N6-C7-C2	127.3
N8-C7-C2	118.9
C7-N8-O9	116.4
C7-N8-O10	117.6
O9-N8-O10	125.9

## Cc1ncccc1-c1ccc(C#N)cc1

bond	length (Å)
C1-C2	1.502
C2:N3	1.339
N3:C4	1.333
C4:C5	1.388
C5:C6	1.385
C6:C7	1.394
C7-C8	1.481
C8:C9	1.397
C9:C10	1.386
C10:C11	1.396
C11-C12	1.434
C12#N13	1.158
C11:C14	1.395
C14:C15	1.387
C7:C2	1.406
C15:C8	1.397

angle	value (degrees)
C1-C2-N3	115.2
C1-C2-C7	122.8
N3-C2-C7	122.0
C2-N3-C4	118.8
N3-C4-C5	123.4
C4-C5-C6	117.9
C5-C6-C7	119.8
C6-C7-C8	119.2
C6-C7-C2	118.0
C8-C7-C2	122.8
C7-C8-C9	121.4
C7-C8-C15	119.9
C9-C8-C15	118.8
C8-C9-C10	120.8

## Cc1ncccc1Br

bond	length (Å)
C1-C2	1.496
C2:N3	1.338
N3:C4	1.335
C4:C5	1.387
C5:C6	1.388
C6:C7	1.384
C7-Br8	1.889
C7:C2	1.399

angle	value (degrees)
C1-C2-N3	117.2
C1-C2-C7	122.4
N3-C2-C7	120.4
C2-N3-C4	119.0
N3-C4-C5	123.7
C4-C5-C6	118.2
C5-C6-C7	118.0
C6-C7-Br8	119.0
C6-C7-C2	120.8
Br8-C7-C2	120.2